## Geometry and vibrations, computed (gas phase, Å, at the energy minimum)

### CO[C@@H]1C[C@](C)(Cl)c2nc([C@@H](C)CCl)c(C=O)cc21, C14H17Cl2NO2

Frequencies (harmonic, cm-1): 22, 39, 60, 68, 77, 95, 100, 123, 153, 171, 189, 202, 219, 243, 247, 260, 277, 279, 294, 329, 334, 371, 397, 417, 450, 455, 488, 498, 557, 590, 652, 694, 732, 762, 769, 777, 817, 834, 904, 910, 936, 944, 976, 981, 1020, 1037, 1045, 1073, 1094, 1105, 1130, 1152, 1163, 1177, 1186, 1195, 1199, 1231, 1232, 1254, 1281, 1293, 1296, 1328, 1342, 1347, 1389, 1404, 1407, 1411, 1424, 1464, 1469, 1479, 1480, 1488, 1492, 1502, 1504, 1504, 1510, 1517, 1610, 1654, 1756, 2922, 2964, 3003, 3035, 3037, 3065, 3069, 3098, 3111, 3116, 3124, 3129, 3130, 3142, 3149, 3169, 3176
Zero-point energy: 7.859 eV
Entropy at 298.15 K (vibrations below 60 cm^-1 counted as 60): 599.9 J/(mol K)
Rotational constants (GHz): 0.417, 0.225, 0.178

36
C14H17Cl2NO2
H -0.745 2.218 1.603
H -3.962 -0.278 3.170
C 1.259 3.230 0.246
C 1.235 0.915 -0.851
H -1.172 -2.141 -2.132
H 3.880 1.357 -0.314
H -2.896 -0.188 1.128
C -0.331 1.502 0.904
C -1.631 -1.962 1.323
O -1.914 -0.081 2.921
H 0.623 3.864 0.891
H -2.217 -3.213 -1.175
C 2.126 0.521 -3.151
Cl 0.370 -3.325 0.025
H 2.360 2.305 -2.007
C -0.859 -2.018 -0.006
H 3.684 -0.258 -1.017
C -1.754 -2.229 -1.217
C -0.811 0.209 0.831
C 0.729 1.860 0.071
C 2.340 1.233 -1.829
Cl 0.614 1.062 -3.942
H -2.965 -0.193 4.640
H 2.934 0.753 -3.838
H -0.978 -2.296 2.130
C -0.201 -0.661 -0.059
H -2.518 -2.592 1.301
H -2.999 -1.684 3.681
O 2.288 3.669 -0.214
C 3.686 0.810 -1.235
H -2.537 -1.468 -1.229
H 2.040 -0.552 -3.016
N 0.772 -0.337 -0.899
C -3.022 -0.593 3.633
C -1.927 -0.466 1.567
H 4.495 1.025 -1.933

### CO[C@@H]1C[C@](C)(Cl)c2nc([C@H](C)CCl)c(C=O)cc21, C14H17Cl2NO2

Frequencies (harmonic, cm-1): 20, 32, 49, 63, 85, 99, 102, 129, 139, 165, 186, 210, 222, 228, 233, 242, 261, 291, 307, 326, 331, 364, 392, 424, 454, 478, 499, 524, 554, 588, 667, 706, 719, 733, 763, 801, 824, 844, 855, 915, 934, 944, 966, 1010, 1014, 1016, 1045, 1066, 1097, 1110, 1126, 1147, 1156, 1171, 1183, 1194, 1209, 1211, 1218, 1258, 1280, 1284, 1292, 1341, 1348, 1354, 1374, 1397, 1407, 1412, 1432, 1450, 1468, 1476, 1478, 1487, 1490, 1498, 1500, 1500, 1514, 1520, 1615, 1646, 1741, 2997, 3005, 3006, 3041, 3044, 3058, 3064, 3088, 3104, 3120, 3122, 3138, 3143, 3146, 3147, 3157, 3192
Zero-point energy: 7.859 eV
Entropy at 298.15 K (vibrations below 60 cm^-1 counted as 60): 599.8 J/(mol K)
Rotational constants (GHz): 0.409, 0.239, 0.196

36
C14H17Cl2NO2
H -2.889 -0.182 0.075
H -2.677 1.174 2.156
H 2.093 2.169 -1.581
H 2.551 -0.216 -2.522
H 0.251 -2.704 2.350
H 2.202 0.315 -4.178
C -2.628 0.598 3.083
H 3.010 -2.132 2.192
H 3.115 -1.217 0.676
H -1.921 -1.785 2.368
C -2.305 0.828 -2.271
C 1.420 2.266 -2.429
O -3.499 0.710 -2.108
H -0.012 1.115 -3.495
N 0.944 0.023 -0.521
H 1.291 -1.016 -3.460
C 1.286 -0.928 1.759
H 2.081 -2.651 0.772
H -2.766 1.271 3.923
C -1.116 -1.043 2.316
H 0.479 -1.576 3.699
C 0.441 -0.422 0.617
C -1.816 -0.128 -0.054
C 2.453 -1.787 1.324
C -1.314 0.368 -1.265
C -0.918 -0.519 0.914
Cl 0.227 3.533 -2.015
H 1.965 2.622 -3.299
H -3.429 -0.148 3.081
C 0.074 0.423 -1.462
Cl 1.944 0.519 2.622
H -1.918 1.301 -3.182
O -1.368 -0.014 3.253
C 1.762 -0.056 -3.254
C 0.254 -1.651 2.639
C 0.733 0.941 -2.722